A relaxed molecule: computed positions (Å); atoms in the order of the SMILES, hydrogens last

**CC(=O)OC[C@H](F)C#N**

Double bond: C2=O3
Triple bond: C8#N9

Angles: C1–C2–O3 126°, C1–C2–O4 111°, O3–C2–O4 123°, C2–O4–C5 115°, O4–C5–C6 111°, C5–C6–F7 110°, C5–C6–C8 110°, F7–C6–C8 109°, C6–C8–N9 178°

atom x y z
C1 2.28 0.41 1.40
C2 1.33 0.06 0.30
O3 1.52 0.20 -0.88
O4 0.18 -0.44 0.80
C5 -0.78 -0.83 -0.17
C6 -1.52 0.37 -0.71
F7 -2.21 1.00 0.31
C8 -2.48 -0.06 -1.74
N9 -3.22 -0.43 -2.55
H10 2.50 -0.48 1.98
H11 1.82 1.14 2.07
H12 3.19 0.82 0.97
H13 -0.31 -1.36 -0.99
H14 -1.48 -1.48 0.35
H15 -0.83 1.09 -1.15